Electron affinities of radicals, computed (isolated molecules, 298.15 K, from a machine-learned potential, ±2 kJ/mol):

radical	anion	electron affinity (kJ/mol)
N#C[C]1C=C1	N#C[C-]1C=C1	100
N#C[CH]C1=CC1C1CCC1	N#C[CH-]C1=CC1C1CCC1	201
N#C[CH]C1=CC1c1ccc(F)cc1	N#C[CH-]C1=CC1c1ccc(F)cc1	230